Calculated conformers of C=CCC(C)(OC)OC (gas phase, atoms numbered as in the SMILES, hydrogens last, ±0.1 kcal/mol)

conformer: shape, ΔE (kcal/mol)
- 1: C1-C2-C3-C4 125°; C2-C3-C4-C5 -64°; C3-C4-O6-C7 178°; C3-C4-O8-C9 57°, 0.00
- 2: C1-C2-C3-C4 14°; C2-C3-C4-C5 66°; C3-C4-O6-C7 -53°; C3-C4-O8-C9 -177°, 1.38
- 3: C1-C2-C3-C4 -134°; C2-C3-C4-C5 -165°; C3-C4-O6-C7 -60°; C3-C4-O8-C9 -177°, 2.14
- 4: C1-C2-C3-C4 -31°; C2-C3-C4-C5 -56°; C3-C4-O6-C7 -58°; C3-C4-O8-C9 -178°, 2.95
- 5: C1-C2-C3-C4 -123°; C2-C3-C4-C5 154°; C3-C4-O6-C7 175°; C3-C4-O8-C9 58°, 3.34